Geometry of N#CCC1=C[C@@H](c2cccs2)C1, C10H9NS (computed, gas phase, Å, at the energy minimum)

21
N#CCC1=C[C@@H](c2cccs2)C1 C10H9NS
N -1.576 -1.784 3.959
C -0.684 -1.910 3.235
C 0.422 -2.051 2.289
C 0.093 -1.441 0.966
C -0.987 -0.834 0.460
C -0.360 -0.625 -0.906
C -0.187 0.789 -1.344
C -0.324 1.930 -0.601
C -0.022 3.111 -1.335
C 0.342 2.846 -2.623
S 0.313 1.164 -2.948
C 0.912 -1.327 -0.299
H 0.650 -3.112 2.172
H 1.311 -1.583 2.715
H -1.958 -0.583 0.862
H -0.818 -1.222 -1.696
H -0.634 1.919 0.433
H -0.078 4.108 -0.927
H 0.615 3.543 -3.396
H 1.190 -2.268 -0.774
H 1.781 -0.672 -0.242

Rotational constants (GHz): 2.309, 0.381, 0.347